Computed isomers of C3H6N4O4 (isolated molecules, 298.15 K, ±0.009 eV)

isomer	enthalpy above the lowest of these (eV)
NC(=O)[C@@]1(NO)N[C@H]1[N+](=O)[O-]	0.126
NC(=O)[C@@]1(NO)N[C@@H]1[N+](=O)[O-]	0.000